Calculated isomers (gas phase, 298.15 K, ±0.3 kcal/mol)

C16H27BrN3OPS

| isomer | ΔH relative to the lowest isomer listed (kcal/mol) |
| --- | --- |
| CCN(COc1cccnc1)[C@]1(SC)NC[C@@H](Br)C[C@H]1P(C)C | 0.0 |
| CCN(COc1cccnc1)[C@]1(SC)NC[C@@H](Br)C[C@@H]1P(C)C | 1.0 |
| CCN(COc1cccnc1)[C@]1(SC)NC[C@H](Br)C[C@@H]1P(C)C | 6.0 |

C10H20O2Si

| isomer | ΔH relative to the lowest isomer listed (kcal/mol) |
| --- | --- |
| C=CO[C@H](/C=C/CCO)[Si](C)(C)C | 0.0 |
| C=CO[C@H](/C=C\CCO)[Si](C)(C)C | 0.9 |

C15H16NP

| isomer | ΔH relative to the lowest isomer listed (kcal/mol) |
| --- | --- |
| CP(C)c1ccnc(/C=C/c2ccccc2)c1 | 0.0 |
| CP(C)c1ccnc(/C=C\c2ccccc2)c1 | 2.9 |

C7H12O2

| isomer | ΔH relative to the lowest isomer listed (kcal/mol) |
| --- | --- |
| O=CC[C@H](O)C1CCC1 | 0.0 |
| C#CCC[C@H](O)COC | 28.9 |